Calculated geometry (gas phase, Å, at the energy minimum)

17
C5H6F3NO2
F 1.473 -1.860 0.493
C -0.722 -0.455 -0.843
H 1.698 1.842 -0.845
F -0.062 -3.163 -0.275
C -0.033 0.626 -1.211
H -0.118 0.986 -2.227
H 1.208 0.841 0.549
H -0.461 -0.332 1.299
C -0.740 -1.052 0.533
H -1.738 -1.415 0.771
F 0.093 -2.813 1.846
C 0.862 1.412 -0.303
O -0.497 2.394 1.309
H -1.318 -0.959 -1.592
O 0.071 3.601 -0.405
N 0.090 2.575 0.253
C 0.194 -2.230 0.648
SMILES: O=[N+]([O-])C/C=C\CC(F)(F)F

26
C7H15NO3
H 0.046 -4.114 -1.272
H 0.763 2.667 2.284
N 1.930 1.605 0.928
H 0.260 0.603 -0.753
O -0.156 3.133 -0.117
H 1.676 -3.487 -1.624
H -1.382 2.218 1.215
H -2.227 -0.286 0.719
H 2.725 1.800 1.519
H 0.451 0.934 2.337
O 1.307 -1.579 -0.032
C -0.689 0.813 -0.249
H -1.479 -1.464 -1.432
H 0.265 -2.965 -2.578
C -1.182 -0.440 0.448
H -1.435 2.055 -1.504
H -1.598 -2.515 -0.043
H 0.793 3.061 -0.288
C -0.455 1.995 0.683
C 0.619 -3.242 -1.585
C 0.680 1.770 1.672
C -1.048 -1.659 -0.446
C 0.387 -2.103 -0.629
H 2.024 0.648 0.608
H -0.615 -0.611 1.362
O -1.662 1.163 -1.223
SMILES: CC(=O)CC[C@@H](O)[C@H](O)CN

28
C14H11FO2
H -2.189 0.652 -3.275
H -3.007 -3.624 2.141
H -0.689 -0.787 4.327
C -1.203 -0.979 0.960
C -2.034 -2.102 0.954
H -2.805 -0.469 -1.165
C -0.157 0.999 -2.691
C 0.452 0.179 -0.497
H -2.401 -2.489 0.013
H 4.081 2.763 -2.491
C -1.874 -2.254 3.326
O 2.075 1.241 -1.942
C -0.845 -0.298 -0.303
H 4.653 1.413 -1.525
C -2.375 -2.748 2.135
O 2.167 2.473 -0.045
C 0.774 0.823 -1.681
H 1.206 0.038 0.262
C 4.090 2.344 -1.488
C -1.050 -1.145 3.375
H 4.555 3.034 -0.793
C 2.690 2.059 -1.041
F -2.200 -2.873 4.473
C -1.448 0.517 -2.500
H 0.133 1.498 -3.603
H -0.091 0.370 2.207
C -0.717 -0.512 2.184
C -1.792 -0.123 -1.317
SMILES: CC(=O)Oc1cccc(-c2ccc(F)cc2)c1

25
C10H12ClNO
O -0.106 3.787 0.904
C 0.053 -1.485 -1.354
C 0.992 3.623 -0.009
C 0.332 -1.089 -0.046
N -0.907 1.560 -0.561
C -0.046 1.315 0.585
H -0.605 0.979 1.470
C -0.056 -1.930 0.998
H 1.549 0.571 -0.628
H -1.448 0.732 -0.770
C -0.969 -3.501 -0.561
Cl -1.772 -5.002 -0.879
H -1.556 2.304 -0.337
H 0.346 -0.845 -2.176
C 0.983 0.235 0.241
H 1.283 2.511 1.857
C 0.666 2.588 0.967
C -0.704 -3.133 0.752
H -0.998 -3.783 1.563
H 0.156 -1.644 2.021
H 1.831 4.281 0.179
H -0.807 -2.991 -2.634
C -0.596 -2.686 -1.620
H 1.678 0.128 1.077
H 0.700 3.476 -1.039
SMILES: N[C@@H](Cc1ccc(Cl)cc1)[C@H]1CO1